## Calculated conformers of CN(C)[C@@]1(C)CCC[C@@H]1B(O)O (gas phase, atoms numbered as in the SMILES, hydrogens last, from a machine-learned potential, ±0.1 kcal/mol)

conformer	shape	energy above the lowest (kcal/mol)
1	C1-N2-C4-C5 -176°; C8-C9-B10-O11 -161°; C9-B10-O11-H29 5°; C9-B10-O12-H30 -2°; hydrogen bond O11-H···N2 1.96 Å	0.00
2	C1-N2-C4-C5 62°; C8-C9-B10-O11 -69°; C9-B10-O11-H29 176°; C9-B10-O12-H30 3°	2.96
3	C1-N2-C4-C5 68°; C8-C9-B10-O11 -70°; C9-B10-O11-H29 176°; C9-B10-O12-H30 -176°	6.01
4	C1-N2-C4-C5 55°; C8-C9-B10-O11 -37°; C9-B10-O11-H29 -180°; C9-B10-O12-H30 179°	8.10